**Bond dissociation enthalpies, computed (isolated molecules, 298.15 K, machine-learned potential, ±2 kJ/mol)**

**CN(CO)C(=O)CC(C)(C)C**

bond: radicals formed, bond dissociation enthalpy (kJ/mol)
- O-H: CN(C[O])C(=O)CC(C)(C)C + hydrogen atom ([H]), 447.8
- C-H: [CH2]C(C)(C)CC(=O)N(C)CO + hydrogen atom ([H]), 428.4
- C-H: CN(CO)C(=O)[CH]C(C)(C)C + hydrogen atom ([H]), 396.5
- C-H: [CH2]N(CO)C(=O)CC(C)(C)C + hydrogen atom ([H]), 386.7
- C-H: CN([CH]O)C(=O)CC(C)(C)C + hydrogen atom ([H]), 386.4
- C-N: C[N]C(=O)CC(C)(C)C + [CH2]O, 382.2
- C-O: [CH2]N(C)C(=O)CC(C)(C)C + hydroxyl radical ([OH]), 380.6
- C-N: C[N]CO + CC(C)(C)C[C]=O, 380.1
- C-N: methyl radical ([CH3]) + CC(C)(C)CC(=O)[N]CO, 369.9
- C-C: CN([C]=O)CO + [CH2]C(C)(C)C, 361.9
- C-C: C[C](C)CC(=O)N(C)CO + methyl radical ([CH3]), 360.1
- C-C: [CH2]C(=O)N(C)CO + tert-butyl radical (C[C](C)C), 345.8

**CN(CO)C(=O)CC(F)F**

- C-F: CN(CO)C(=O)C[CH]F + fluorine atom ([F]), 507.7
- O-H: CN(C[O])C(=O)CC(F)F + hydrogen atom ([H]), 448.0
- C-H: CN(CO)C(=O)C[C](F)F + hydrogen atom ([H]), 429.9
- C-H: CN(CO)C(=O)[CH]C(F)F + hydrogen atom ([H]), 410.2
- C-H: [CH2]N(CO)C(=O)CC(F)F + hydrogen atom ([H]), 392.7
- C-N: C[N]CO + O=[C]CC(F)F, 391.8
- C-H: CN([CH]O)C(=O)CC(F)F + hydrogen atom ([H]), 386.6
- C-N: C[N]C(=O)CC(F)F + [CH2]O, 384.5
- C-C: [CH2]C(=O)N(C)CO + F[CH]F, 380.8
- C-O: [CH2]N(C)C(=O)CC(F)F + hydroxyl radical ([OH]), 380.4
- C-N: methyl radical ([CH3]) + O=C(CC(F)F)[N]CO, 378.6
- C-C: CN([C]=O)CO + [CH2]C(F)F, 367.3

**CN(CO)C(=O)CC(N)=O**

- N-H: CN(CO)C(=O)CC([NH])=O + hydrogen atom ([H]), 481.8
- O-H: CN(C[O])C(=O)CC(N)=O + hydrogen atom ([H]), 455.8
- C-N: CN(CO)C(=O)C[C]=O + amino radical ([NH2]), 431.8
- C-N: C[N]CO + NC(=O)C[C]=O, 402.2
- C-H: CN(CO)C(=O)[CH]C(N)=O + hydrogen atom ([H]), 397.3
- C-H: [CH2]N(CO)C(=O)CC(N)=O + hydrogen atom ([H]), 395.5
- C-N: C[N]C(=O)CC(N)=O + [CH2]O, 395.0
- C-N: methyl radical ([CH3]) + NC(=O)CC(=O)[N]CO, 393.0
- C-H: CN([CH]O)C(=O)CC(N)=O + hydrogen atom ([H]), 391.1
- C-O: [CH2]N(C)C(=O)CC(N)=O + hydroxyl radical ([OH]), 389.6
- C-C: [CH2]C(=O)N(C)CO + N[C]=O, 364.7
- C-C: CN([C]=O)CO + [CH2]C(N)=O, 363.6

**CN(CO)C(=O)CCN**

- O-H: CN(C[O])C(=O)CCN + hydrogen atom ([H]), 448.0
- N-H: CN(CO)C(=O)CC[NH] + hydrogen atom ([H]), 412.1
- C-H: CN(CO)C(=O)[CH]CN + hydrogen atom ([H]), 401.9
- C-N: C[N]CO + NCC[C]=O, 389.7
- C-H: [CH2]N(CO)C(=O)CCN + hydrogen atom ([H]), 388.9
- C-H: CN([CH]O)C(=O)CCN + hydrogen atom ([H]), 388.1
- C-H: CN(CO)C(=O)C[CH]N + hydrogen atom ([H]), 387.4
- C-N: C[N]C(=O)CCN + [CH2]O, 386.5
- C-O: [CH2]N(C)C(=O)CCN + hydroxyl radical ([OH]), 381.6
- C-N: methyl radical ([CH3]) + NCCC(=O)[N]CO, 378.4
- C-C: CN([C]=O)CO + [CH2]CN, 373.0
- C-N: [CH2]CC(=O)N(C)CO + amino radical ([NH2]), 369.1
- C-C: [CH2]C(=O)N(C)CO + [CH2]N, 338.8

**CN(CO)C(=O)CCc1ccccc1**

- C-H: CN(CO)C(=O)CCc1cc[c]cc1 + hydrogen atom ([H]), 473.6
- C-H: CN(CO)C(=O)CCc1c[c]ccc1 + hydrogen atom ([H]), 471.8
- C-H: CN(CO)C(=O)CCc1[c]cccc1 + hydrogen atom ([H]), 470.9
- O-H: CN(C[O])C(=O)CCc1ccccc1 + hydrogen atom ([H]), 449.8
- C-C: [CH2]CC(=O)N(C)CO + phenyl radical ([c]1ccccc1), 439.1
- C-H: CN([CH]O)C(=O)CCc1ccccc1 + hydrogen atom ([H]), 403.3
- C-H: CN(CO)C(=O)[CH]Cc1ccccc1 + hydrogen atom ([H]), 399.1
- C-H: [CH2]N(CO)C(=O)CCc1ccccc1 + hydrogen atom ([H]), 392.6
- C-N: C[N]CO + O=[C]CCc1ccccc1, 390.7
- C-O: [CH2]N(C)C(=O)CCc1ccccc1 + hydroxyl radical ([OH]), 387.8
- C-N: C[N]C(=O)CCc1ccccc1 + [CH2]O, 384.9
- C-N: methyl radical ([CH3]) + O=C(CCc1ccccc1)[N]CO, 378.2
- C-H: CN(CO)C(=O)C[CH]c1ccccc1 + hydrogen atom ([H]), 375.3
- C-C: CN([C]=O)CO + [CH2]Cc1ccccc1, 372.3
- C-C: [CH2]C(=O)N(C)CO + benzyl radical ([CH2]c1ccccc1), 317.1

**CN(CO)C(=O)CCl**

- O-H: CN(C[O])C(=O)CCl + hydrogen atom ([H]), 449.0
- C-H: CN(CO)C(=O)[CH]Cl + hydrogen atom ([H]), 390.4
- C-H: [CH2]N(CO)C(=O)CCl + hydrogen atom ([H]), 390.2
- C-H: CN([CH]O)C(=O)CCl + hydrogen atom ([H]), 385.3
- C-N: C[N]CO + O=[C]CCl, 384.4
- C-N: methyl radical ([CH3]) + O=C(CCl)[N]CO, 384.3
- C-N: C[N]C(=O)CCl + [CH2]O, 383.6
- C-O: [CH2]N(C)C(=O)CCl + hydroxyl radical ([OH]), 383.6
- C-C: CN([C]=O)CO + [CH2]Cl, 344.7
- C-Cl: [CH2]C(=O)N(C)CO + chlorine atom ([Cl]), 326.1